A relaxed molecule, computed positions (Å). Atoms in the order of the SMILES, hydrogens last

O=C(O)Cc1ccnc(C2CC2)n1

atom,x (Å),y (Å),z (Å)
O1,-1.663,3.216,-2.077
C2,-1.393,2.272,-1.389
O3,-1.723,1.024,-1.731
C4,-0.713,2.441,-0.032
C5,0.284,1.389,0.359
C6,1.503,1.711,0.941
C7,2.317,0.651,1.307
N8,1.984,-0.624,1.111
C9,0.802,-0.842,0.526
C10,0.432,-2.244,0.273
C11,-0.314,-2.590,-0.998
C12,-1.025,-2.645,0.310
N13,-0.059,0.114,0.155
H14,-1.324,0.411,-1.075
H15,-1.519,2.433,0.707
H16,-0.263,3.429,-0.015
H17,1.799,2.736,1.103
H18,3.278,0.826,1.775
H19,1.161,-2.953,0.631
H20,-0.046,-3.516,-1.479
H21,-0.542,-1.770,-1.664
H22,-1.730,-1.859,0.529
H23,-1.250,-3.612,0.732